**Computed electron affinities of radicals (gas phase, 298.15 K, ±0.5 kcal/mol)**

radical,anion,electron affinity (kcal/mol)
C=CCSC=CC[O],C=CCSC=CC[O-],49.8